Calculated deprotonation enthalpies (isolated molecules, 298.15 K, ±0.5 kcal/mol):

C#CC1CCCC1C#C

ion formed: atom, deprotonation enthalpy (kcal/mol)
[C-]#CC1CCCC1C#C: C, 374.9

C#CC1CCCC1CN

[C-]#CC1CCCC1CN: C, 375.3
C#CC1CCCC1C[NH-]: N, 389.4

C#CC1CCCC1CO

C#CC1CCCC1C[O-]: O, 369.9
[C-]#CC1CCCC1CO: C, 370.3

C=CC1CCCC1C#N

C=CC1CCC[C-]1C#N: C, 371.8